Calculated bond lengths and angles (gas phase, atoms numbered as in the SMILES, hydrogens last):

CCO[C@H]1[C@@H](CO)NCN[C@@H]1CCc1ccnnn1:

bond	length (Å)
C1-C2	1.509
C2-O3	1.417
O3-C4	1.419
C4-C5	1.525
C5-C6	1.510
C6-O7	1.425
C5-N8	1.455
N8-C9	1.454
C9-N10	1.451
N10-C11	1.468
C11-C12	1.528
C12-C13	1.531
C13-C14	1.497
C14:C15	1.385
C15:C16	1.379
C16:N17	1.337
N17:N18	1.322
N18:N19	1.322
C11-C4	1.536
N19:C14	1.341

angle	value (degrees)
C1-C2-O3	108.0
C2-O3-C4	113.1
O3-C4-C5	108.5
O3-C4-C11	110.3
C5-C4-C11	110.9
C4-C5-C6	111.7
C4-C5-N8	109.9
C6-C5-N8	109.4
C5-C6-O7	106.7
C5-N8-C9	111.1
N8-C9-N10	111.0
C9-N10-C11	111.8
N10-C11-C12	111.9
N10-C11-C4	112.0

CCO[C@@H]1[C@@H](CCc2ccnnn2)NCN[C@H]1CO:

bond	length (Å)
C1-C2	1.508
C2-O3	1.424
O3-C4	1.418
C4-C5	1.534
C5-C6	1.526
C6-C7	1.532
C7-C8	1.495
C8:C9	1.384
C9:C10	1.380
C10:N11	1.336
N11:N12	1.322
N12:N13	1.319
C5-N14	1.463
N14-C15	1.453
C15-N16	1.457
N16-C17	1.464
C17-C18	1.516
C18-O19	1.412
C17-C4	1.526
N13:C8	1.343

angle	value (degrees)
C1-C2-O3	108.0
C2-O3-C4	114.2
O3-C4-C5	110.6
O3-C4-C17	109.0
C5-C4-C17	110.2
C4-C5-C6	112.6
C4-C5-N14	111.5
C6-C5-N14	109.4
C5-C6-C7	113.5
C6-C7-C8	111.2
C7-C8-C9	124.2
C7-C8-N13	115.5
C9-C8-N13	120.3
C8-C9-C10	115.8